Conformers (calculated, gas phase, atoms numbered as in the SMILES, hydrogens last, ±0.4 kJ/mol)

CO/C=C/[C@H]1CO1:

| conformer | shape | relative energy (kJ/mol) |
| --- | --- | --- |
| 1 | C1-O2-C3-C4 0°; C3-C4-C5-C6 -72° | 0.00 |
| 2 | C1-O2-C3-C4 172°; C3-C4-C5-C6 -72° | 7.72 |
| 3 | C1-O2-C3-C4 -169°; C3-C4-C5-C6 90° | 21.23 |

CO/C=C\[C@H]1CO1:

| conformer | shape | relative energy (kJ/mol) |
| --- | --- | --- |
| 1 | C1-O2-C3-C4 163°; C3-C4-C5-C6 150° | 0.00 |
| 2 | C1-O2-C3-C4 176°; C3-C4-C5-C6 150° | 0.18 |
| 3 | C1-O2-C3-C4 0°; C3-C4-C5-C6 -151° | 12.52 |